Computed tautomers (gas phase, 298.15 K, ±1.6 kJ/mol):

| tautomer A | tautomer B | ΔH (A to B) (kJ/mol) | ΔG (A to B) (kJ/mol) |
| --- | --- | --- | --- |
| NCCO[SiH2]C=C(O)O | NCCO[SiH2]CC(=O)O | -76.2 | -75.4 |
| NC[SiH2]OC=[N+]([O-])O | NC[SiH2]OC[N+](=O)[O-] | -50.6 | -48.8 |